Calculated conformers of C[C@@H](O)/C=C/C(=O)c1ccccc1 (isolated molecules, atoms numbered as in the SMILES, hydrogens last, machine-learned potential, ±0.4 kJ/mol)

conformer: shape, ΔE (kJ/mol)
1: C1-C2-O3-H18 -176°; C1-C2-C4-C5 -110°; C4-C5-C6-O7 13°; C5-C6-C8-C9 16°, 0.0
2: C1-C2-O3-H18 56°; C1-C2-C4-C5 -130°; C4-C5-C6-O7 -12°; C5-C6-C8-C9 164°, 1.4
3: C1-C2-O3-H18 178°; C1-C2-C4-C5 123°; C4-C5-C6-O7 -151°; C5-C6-C8-C9 -149°, 4.0
4: C1-C2-O3-H18 -178°; C1-C2-C4-C5 118°; C4-C5-C6-O7 152°; C5-C6-C8-C9 -35°, 4.3
5: C1-C2-O3-H18 -57°; C1-C2-C4-C5 -124°; C4-C5-C6-O7 151°; C5-C6-C8-C9 -35°, 7.1